Distorted molecules, calculated forces (hartree/bohr, ±0.00018) and positions (bohr). Atoms in the order of the SMILES, hydrogens last

**CO/C(CN)=N/C[SiH3]**

Energy above the relaxed shape: 0.0496 hartree

atom Fx Fy Fz x y z
C1 -0.0725 0.0200 0.0126 0.387 -4.623 2.192
O2 0.0196 -0.1412 0.0079 -0.453 -3.433 -0.172
C3 -0.0372 0.0793 -0.0758 -0.601 -1.111 -0.213
C4 -0.0307 0.0252 -0.0117 -1.476 -0.079 -2.766
N5 -0.0063 0.0388 0.0148 -1.609 -1.873 -4.911
N6 0.0073 0.1024 0.1059 -0.154 0.118 1.664
C7 -0.0362 -0.0299 -0.0583 -0.515 3.028 1.869
Si8 0.0260 0.0263 0.0121 2.602 4.309 1.299
H9 0.0334 -0.0036 -0.0308 -1.156 -4.239 3.753
H10 0.0070 -0.0162 -0.0058 0.348 -6.587 1.810
H11 0.0243 0.0076 0.0073 2.116 -3.853 2.767
H12 0.0319 -0.0277 -0.0011 -3.416 0.980 -2.548
H13 0.0022 -0.0099 -0.0007 -0.265 1.538 -3.267
H14 -0.0149 -0.0175 0.0039 -2.782 -3.240 -4.432
H15 0.0212 -0.0104 -0.0043 0.064 -2.675 -5.084
H16 0.0057 -0.0136 0.0076 -1.475 3.718 3.550
H17 0.0219 -0.0168 0.0240 -1.837 3.828 0.269
H18 -0.0016 0.0034 -0.0019 4.297 3.562 3.412
H19 -0.0026 -0.0038 -0.0077 3.824 3.369 -0.985
H20 0.0014 -0.0124 0.0021 2.471 7.172 1.089

**CS/C=C/C=N\c1ccc(C#N)cc1**

Energy above the relaxed shape: 0.0206 hartree

atom Fx Fy Fz x y z
C1 -0.0002 0.0000 -0.0002 2.282 -0.547 -6.146
S2 0.0001 -0.0001 0.0001 4.572 -3.006 -5.689
C3 -0.0001 0.0003 -0.0004 4.250 -3.628 -2.507
C4 -0.0001 -0.0001 0.0002 2.685 -2.520 -0.835
C5 0.0001 0.0002 -0.0007 2.694 -3.319 1.792
N6 -0.0008 0.0001 0.0005 1.325 -2.447 3.585
C7 0.0008 0.0006 0.0001 -0.403 -0.500 3.061
C8 -0.0007 0.0008 -0.0003 0.339 2.024 3.276
C9 0.0007 -0.0015 0.0003 -1.388 3.945 2.842
C10 -0.0040 0.0003 -0.0010 -3.882 3.362 2.205
C11 -0.0006 0.0009 -0.0002 -5.666 5.344 1.747
N12 0.0004 -0.0004 0.0001 -7.108 6.947 1.366
C13 -0.0696 -0.0176 -0.0175 -4.633 0.839 2.018
C14 -0.0046 -0.0010 -0.0011 -2.903 -1.080 2.452
H15 0.0000 0.0001 0.0001 0.396 -1.219 -5.686
H16 0.0000 0.0000 0.0000 2.748 1.103 -5.011
H17 0.0001 0.0000 0.0002 2.360 -0.050 -8.137
H18 0.0001 -0.0002 0.0001 5.515 -5.113 -1.881
H19 0.0000 -0.0001 0.0000 1.398 -1.032 -1.387
H20 0.0002 -0.0001 0.0001 4.004 -4.822 2.290
H21 0.0004 0.0000 0.0001 2.268 2.457 3.783
H22 -0.0002 0.0000 -0.0001 -0.818 5.900 2.996
H23 0.0777 0.0182 0.0195 -6.953 0.306 1.436
H24 0.0002 -0.0004 0.0000 -3.471 -3.036 2.328